Bond lengths and angles, computed (gas phase, atoms numbered as in the SMILES, hydrogens last):

C#C[C@@]1(C(=O)OC)O[C@@H](Cl)[C@H](SC)[C@@H]1OC(F)(F)F

bond     length (Å)
C1#C2    1.203
C2-C3    1.465
C3-C4    1.539
C4=O5    1.198
C4-O6    1.328
O6-C7    1.435
C3-O8    1.420
O8-C9    1.385
C9-Cl10  1.813
C9-C11   1.526
C11-S12  1.802
S12-C13  1.803
C11-C14  1.548
C14-O15  1.425
O15-C16  1.345
C16-F17  1.318
C16-F18  1.335
C16-F19  1.334
C14-C3   1.563

angle       value (degrees)
C1-C2-C3    179.5
C2-C3-C4    110.7
C2-C3-O8    111.3
C2-C3-C14   111.3
C4-C3-O8    107.2
C4-C3-C14   110.6
O8-C3-C14   105.6
C3-C4-O5    123.9
C3-C4-O6    110.3
O5-C4-O6    125.8
C4-O6-C7    114.3
C3-O8-C9    109.8
O8-C9-Cl10  111.9
O8-C9-C11   106.8

C#C[C@@]1(C(=O)OC)O[C@H](Cl)[C@@H](SC)[C@@H]1OC(F)(F)F

bond     length (Å)
C1#C2    1.203
C2-C3    1.463
C3-C4    1.541
C4=O5    1.195
C4-O6    1.333
O6-C7    1.435
C3-O8    1.422
O8-C9    1.388
C9-Cl10  1.801
C9-C11   1.524
C11-S12  1.810
S12-C13  1.801
C11-C14  1.529
C14-O15  1.435
O15-C16  1.340
C16-F17  1.342
C16-F18  1.316
C16-F19  1.336
C14-C3   1.555

angle       value (degrees)
C1-C2-C3    179.6
C2-C3-C4    109.9
C2-C3-O8    108.6
C2-C3-C14   111.6
C4-C3-O8    109.7
C4-C3-C14   110.6
O8-C3-C14   106.3
C3-C4-O5    124.4
C3-C4-O6    109.5
O5-C4-O6    126.1
C4-O6-C7    114.2
C3-O8-C9    111.2
O8-C9-Cl10  112.1
O8-C9-C11   106.2

CC(=O)C[C@@H]1COC(=O)[C@@H]1C1CC1

bond     length (Å)
C1-C2    1.505
C2=O3    1.212
C2-C4    1.515
C4-C5    1.519
C5-C6    1.526
C6-O7    1.442
O7-C8    1.355
C8=O9    1.196
C8-C10   1.522
C10-C11  1.499
C11-C12  1.505
C12-C13  1.504
C10-C5   1.533
C13-C11  1.498

angle       value (degrees)
C1-C2-O3    122.1
C1-C2-C4    116.2
O3-C2-C4    121.7
C2-C4-C5    113.1
C4-C5-C6    111.7
C4-C5-C10   112.7
C6-C5-C10   100.3
C5-C6-O7    105.4
C6-O7-C8    110.0
O7-C8-O9    122.6
O7-C8-C10   109.2
O9-C8-C10   128.2
C8-C10-C11  113.1
C8-C10-C5   102.3

C=C(/C=C\C(C)C)c1cccs1

bond     length (Å)
C1=C2    1.343
C2-C3    1.477
C3=C4    1.338
C4-C5    1.499
C5-C6    1.528
C5-C7    1.528
C2-C8    1.466
C8:C9    1.373
C9:C10   1.420
C10:C11  1.365
C11:S12  1.712
S12:C8   1.725

angle        value (degrees)
C1-C2-C3     122.1
C1-C2-C8     122.4
C3-C2-C8     115.4
C2-C3-C4     126.3
C3-C4-C5     128.0
C4-C5-C6     110.3
C4-C5-C7     109.6
C6-C5-C7     110.4
C2-C8-C9     127.1
C2-C8-S12    122.4
C9-C8-S12    110.5
C8-C9-C10    113.2
C9-C10-C11   112.3
C10-C11-S12  111.8

C=Cc1nccc(N(CC)[C@@H](NO)c2cc(C#N)nnn2)n1

bond     length (Å)
C1=C2    1.335
C2-C3    1.470
C3:N4    1.332
N4:C5    1.340
C5:C6    1.377
C6:C7    1.407
C7-N8    1.370
N8-C9    1.460
C9-C10   1.521
N8-C11   1.456
C11-N12  1.449
N12-O13  1.418
C11-C14  1.517
C14:C15  1.386
C15:C16  1.380
C16-C17  1.440
C17#N18  1.157
C16:N19  1.342
N19:N20  1.315
N20:N21  1.324
C7:N22   1.336
N22:C3   1.340
N21:C14  1.334

angle      value (degrees)
C1-C2-C3   124.2
C2-C3-N4   115.9
C2-C3-N22  118.0
N4-C3-N22  126.1
C3-N4-C5   115.3
N4-C5-C6   123.8
C5-C6-C7   116.3
C6-C7-N8   123.2
C6-C7-N22  120.6
N8-C7-N22  116.2
C7-N8-C9   121.0
C7-N8-C11  118.6
C9-N8-C11  118.5
N8-C9-C10  114.4

FC(F)(F)O[C@@H]1COC[C@@H]1Cl

bond      length (Å)
F1-C2     1.317
C2-F3     1.342
C2-F4     1.336
C2-O5     1.338
O5-C6     1.436
C6-C7     1.525
C7-O8     1.431
O8-C9     1.421
C9-C10    1.518
C10-Cl11  1.763
C10-C6    1.522

angle        value (degrees)
F1-C2-F3     108.5
F1-C2-F4     108.6
F1-C2-O5     108.5
F3-C2-F4     106.3
F3-C2-O5     112.3
F4-C2-O5     112.6
C2-O5-C6     115.2
O5-C6-C7     110.2
O5-C6-C10    108.0
C7-C6-C10    101.0
C6-C7-O8     106.9
C7-O8-C9     109.3
O8-C9-C10    103.2
C9-C10-Cl11  114.4